## Tautomers (computed, gas phase, 298.15 K, from a machine-learned potential, ±1.4 kJ/mol)

tautomer A,tautomer B,ΔH (A to B) (kJ/mol),ΔG (A to B) (kJ/mol),B at equilibrium (%)
O=CC1CN1CO,OC=C1CN1CO,72,75,<1